Conformers of c1cc(COCO[C@@H]2NCCS2)ccn1, calculated (gas phase, atoms numbered as in the SMILES, hydrogens last, machine-learned potential, ±0.1 kcal/mol):

conformer  shape                                                                                                                    energy above the lowest (kcal/mol)
1          C2-C3-C4-O5 147°; C3-C4-O5-C6 -74°; C4-O5-C6-O7 -69°; O5-C6-O7-C8 -66°; C6-O7-C8-N9 -154°                                0.00
2          C2-C3-C4-O5 -24°; C3-C4-O5-C6 177°; C4-O5-C6-O7 -69°; O5-C6-O7-C8 -65°; C6-O7-C8-N9 -151°                                0.19
3          C2-C3-C4-O5 -79°; C3-C4-O5-C6 169°; C4-O5-C6-O7 -67°; O5-C6-O7-C8 -76°; C6-O7-C8-N9 63°; hydrogen bond N9-H···O5 2.07 Å  0.19
4          C2-C3-C4-O5 135°; C3-C4-O5-C6 -71°; C4-O5-C6-O7 -68°; O5-C6-O7-C8 -66°; C6-O7-C8-N9 -152°                                0.39
5          C2-C3-C4-O5 -47°; C3-C4-O5-C6 -69°; C4-O5-C6-O7 -63°; O5-C6-O7-C8 -71°; C6-O7-C8-N9 -99°                                 1.22